**Computed bonds broken and formed (isolated molecules, 298.15 K, bond dissociation enthalpies in kJ/mol, ±3 kJ/mol)**

CN(CC(F)(F)F)c1nncnc1NO + N (ammonia) -> Nc1nncnc1NO + CNCC(F)(F)F
Broken: C-N in CN(CC(F)(F)F)c1nncnc1NO 400.5, N-H in N (ammonia) 448.6
Formed: C-N in Nc1nncnc1NO 443.6, N-H in CNCC(F)(F)F 398.9
ΔH = 849.1 - 842.5 = 6.6 kJ/mol

CN(CC=NO)C(=O)c1ncsn1 + ClCl (chlorine) -> Cl (hydrogen chloride) + O=C(c1ncsn1)N(CCl)CC=NO
Broken: H-C in CN(CC=NO)C(=O)c1ncsn1 393.9, Cl-Cl in ClCl (chlorine) 242.0
Formed: H-Cl in Cl (hydrogen chloride) 431.1, C-Cl in O=C(c1ncsn1)N(CCl)CC=NO 327.5
ΔH = 635.9 - 758.6 = -122.7 kJ/mol

CN(CCO)c1nnsn1 + S (hydrogen sulfide) -> OCS + CN(C)c1nnsn1
Broken: C-C in CN(CCO)c1nnsn1 334.1, S-H in S (hydrogen sulfide) 380.5
Formed: C-S in OCS 304.6, C-H in CN(C)c1nnsn1 388.6
ΔH = 714.6 - 693.2 = 21.4 kJ/mol